Distorted molecules: calculated positions (Å), displacements from the relaxed shape (Å), forces (eV/Å, ±0.009) and work on the way back, half of force times distance (eV); atoms in the order of the SMILES, hydrogens last

**C[Si](C)(C)/C=C/C=C/C=C\C#N**

atom x y z dx dy dz Fx Fy Fz work
C1 -0.85 -3.58 -1.61 0.00 -0.03 -0.02 0.23 1.02 -0.67 0.01
Si2 -1.26 -2.03 -0.65 -0.02 -0.01 -0.04 1.13 -0.50 1.15 0.03
C3 -2.63 -1.11 -1.37 0.03 -0.02 0.03 -1.50 1.18 -1.64 0.06
C4 -1.68 -2.43 1.14 0.00 0.03 -0.01 0.30 -1.31 -0.82 0.02
C5 0.25 -0.92 -0.63 -0.03 0.00 -0.02 0.51 0.15 0.26 0.01
C6 0.31 0.26 0.03 -0.03 -0.01 0.01 0.80 0.11 -0.77 0.02
C7 1.47 1.14 0.01 -0.04 0.02 -0.02 0.99 -2.03 -0.78 0.03
C8 1.59 2.29 0.65 0.03 -0.02 -0.01 -1.62 2.02 1.07 0.05
C9 2.74 3.16 0.64 0.00 0.02 -0.01 0.62 0.20 0.32 0.00
C10 2.85 4.35 1.30 0.01 0.01 0.04 -1.36 -2.12 -1.10 0.04
C11 1.74 4.90 1.98 -0.01 -0.01 -0.01 -1.82 1.66 1.95 0.01
N12 0.89 5.42 2.61 0.02 0.04 0.03 1.64 -1.18 -1.41 0.03
H13 -0.56 -3.27 -2.65 0.02 0.03 -0.03 -0.39 -0.46 0.73 0.02
H14 -1.70 -4.24 -1.61 0.01 -0.01 0.02 -0.09 -0.27 -0.23 0.00
H15 0.01 -4.08 -1.18 0.02 0.02 -0.03 0.10 -0.18 0.14 0.00
H16 -3.55 -1.72 -1.39 0.02 -0.02 0.01 0.26 0.28 0.09 0.00
H17 -2.44 -0.81 -2.44 -0.01 0.00 -0.01 -0.04 -0.37 0.83 0.00
H18 -2.86 -0.15 -0.87 0.02 0.02 -0.02 0.14 -0.59 0.00 0.00
H19 -0.90 -3.02 1.61 -0.03 -0.02 -0.02 0.16 0.27 0.01 0.01
H20 -2.55 -3.08 1.18 0.02 0.01 0.01 -0.31 0.06 -0.08 0.00
H21 -1.89 -1.57 1.73 0.00 0.00 -0.01 -0.12 0.87 0.56 0.00
H22 1.18 -1.23 -1.11 0.00 0.01 0.02 -0.29 0.08 -0.06 0.00
H23 -0.53 0.63 0.56 -0.01 -0.02 0.00 -0.68 0.22 0.39 0.00
H24 2.37 0.76 -0.53 -0.01 -0.01 -0.02 -0.73 0.22 0.25 0.00
H25 0.68 2.69 1.18 -0.01 0.01 -0.01 0.94 -0.44 -0.34 0.01
H26 3.62 2.81 0.10 0.02 0.04 -0.01 -0.19 0.05 0.06 0.00
H27 3.73 4.89 1.19 -0.02 -0.03 -0.02 1.29 1.06 0.11 0.03

Sum of the work: 0.38 eV. Energy above the relaxed shape: 0.38 eV

**CC(C)[C@H]1O[C@H]1N**

atom x y z dx dy dz Fx Fy Fz work
C1 1.44 0.49 -0.94 -0.01 0.01 -0.01 1.15 -1.10 0.35 0.01
C2 0.01 0.49 -0.50 0.01 0.00 -0.02 -0.65 0.47 0.20 0.01
C3 -0.60 1.88 -0.59 0.02 0.01 -0.02 -0.85 -0.81 1.01 0.02
C4 -0.10 0.01 0.90 -0.01 0.02 -0.04 -0.51 -1.66 0.70 0.03
O5 -1.39 -0.41 1.42 -0.01 0.04 0.01 0.66 -0.46 -0.40 0.01
C6 -0.31 -1.41 1.28 0.00 0.00 -0.01 0.40 1.55 0.49 0.00
N7 -0.37 -2.41 0.30 0.01 0.03 -0.03 -0.64 -1.83 1.75 0.06
H8 2.05 1.14 -0.29 0.00 0.00 0.01 -0.21 -0.16 -0.22 0.00
H9 1.86 -0.55 -0.86 -0.02 -0.03 0.01 -0.28 1.05 -0.21 0.01
H10 1.53 0.85 -1.96 -0.01 0.02 0.00 0.11 0.01 -0.17 0.00
H11 -0.57 -0.18 -1.12 0.01 0.01 0.00 -0.13 -0.12 -0.31 0.00
H12 -1.64 1.84 -0.23 0.02 -0.02 0.00 0.12 0.01 -0.13 0.00
H13 -0.09 2.57 0.06 -0.02 -0.01 0.01 0.38 0.31 0.02 0.01
H14 -0.62 2.23 -1.59 -0.02 -0.01 0.01 0.15 0.51 -0.97 0.01
H15 0.44 0.60 1.61 -0.01 -0.01 -0.04 0.41 0.55 0.48 0.01
H16 0.07 -1.78 2.25 0.01 -0.02 0.00 -0.40 0.39 -0.82 0.01
H17 -0.77 -2.10 -0.54 0.02 0.02 -0.01 -0.50 0.27 -0.82 0.00
H18 -0.94 -3.20 0.70 0.00 0.01 0.02 0.80 1.02 -0.94 0.00

Sum of the work: 0.20 eV. Energy above the relaxed shape: 0.21 eV

**C#CC[C@H](O)c1ccncc1**

atom x y z dx dy dz Fx Fy Fz work
C1 -2.07 3.46 0.97 0.00 0.00 0.00 -0.05 0.05 0.02 0.00
C2 -1.19 2.68 0.70 0.00 0.00 0.00 0.04 -0.04 -0.01 0.00
C3 -0.20 1.65 0.39 0.00 0.00 0.00 0.01 0.03 0.01 0.00
C4 -0.88 0.33 0.00 0.00 0.00 0.00 0.00 0.09 -0.11 0.00
O5 -1.71 -0.12 1.05 0.00 0.00 0.00 0.02 -0.03 0.00 0.00
C6 0.15 -0.72 -0.28 0.00 0.00 0.00 -0.26 -0.75 1.54 0.00
C7 0.44 -1.71 0.72 -0.04 -0.01 0.07 3.46 0.41 -6.18 0.29
C8 1.49 -2.61 0.34 0.00 0.00 0.00 -1.12 0.53 1.05 0.00
N9 2.18 -2.59 -0.81 0.00 0.00 0.00 -0.30 0.17 0.22 0.00
C10 1.85 -1.65 -1.69 0.00 0.00 0.00 -0.02 0.04 -0.01 0.00
C11 0.86 -0.70 -1.48 0.00 0.00 0.00 0.07 -0.24 0.25 0.00
H12 -2.82 4.17 1.20 0.00 0.00 0.00 0.01 -0.02 0.00 0.00
H13 0.44 1.99 -0.44 0.00 0.00 0.00 -0.01 0.00 0.01 0.00
H14 0.44 1.47 1.25 0.00 0.00 0.00 -0.01 0.00 -0.02 0.00
H15 -1.47 0.50 -0.90 0.00 0.00 0.00 -0.03 0.03 -0.02 0.00
H16 -2.30 0.61 1.29 0.00 0.00 0.00 -0.02 0.02 0.00 0.00
H17 -0.05 -1.76 1.58 0.00 0.00 0.00 -1.87 -0.23 3.31 0.00
H18 1.76 -3.38 1.04 0.00 0.00 0.00 0.11 -0.09 -0.06 0.00
H19 2.41 -1.65 -2.62 0.00 0.00 0.00 0.01 0.00 -0.02 0.00
H20 0.64 0.03 -2.25 0.00 0.00 0.00 -0.04 0.02 0.03 0.00

Sum of the work: 0.29 eV. Energy above the relaxed shape: 0.29 eV

**CS(=O)(=O)CC(=O)/C=C(\O)CC(=O)O**

atom x y z dx dy dz Fx Fy Fz work
C1 -2.49 -1.07 0.30 -0.01 0.01 0.03 0.46 -0.86 -1.37 0.03
S2 -1.40 -2.07 1.29 0.03 0.00 0.00 -3.37 1.27 2.04 0.05
O3 -2.23 -2.92 2.11 0.02 -0.03 -0.02 0.44 0.36 -0.13 0.00
O4 -0.43 -2.65 0.48 0.00 0.01 0.02 2.35 -1.17 -1.85 0.02
C5 -0.62 -0.86 2.38 0.01 0.01 0.02 -1.42 0.30 -0.56 0.01
C6 -0.11 0.35 1.61 -0.01 0.01 -0.01 0.29 -1.38 1.24 0.01
O7 -0.56 1.43 1.95 0.01 -0.02 0.04 -0.59 1.61 -0.06 0.02
C8 0.89 0.17 0.63 0.00 0.02 0.04 0.64 -1.84 -1.26 0.04
C9 1.21 1.19 -0.20 -0.05 -0.01 -0.02 1.25 0.02 -0.18 0.03
O10 0.83 2.43 0.01 0.00 -0.01 0.00 -0.72 0.53 0.20 0.00
C11 2.12 1.05 -1.39 -0.02 -0.01 -0.01 1.49 0.36 0.97 0.02
C12 1.32 1.01 -2.63 0.01 0.00 0.01 -1.64 -0.20 -0.05 0.01
O13 0.13 0.87 -2.72 0.01 0.02 -0.02 -0.77 -0.10 0.65 0.01
O14 2.04 1.11 -3.70 -0.05 -0.03 0.03 2.89 0.34 -0.66 0.09
H15 -1.87 -0.44 -0.38 0.01 0.00 -0.02 -0.42 -0.24 0.49 0.01
H16 -3.05 -1.81 -0.33 -0.01 -0.02 0.00 0.47 0.65 0.63 0.01
H17 -3.17 -0.50 0.91 -0.01 0.01 0.01 -0.13 0.21 0.28 0.00
H18 -1.37 -0.53 3.12 -0.02 0.03 0.02 0.61 -0.30 -0.50 0.02
H19 0.16 -1.45 2.80 -0.01 -0.01 -0.02 0.91 -0.38 0.64 0.01
H20 1.26 -0.85 0.37 0.02 -0.01 0.00 -0.51 1.13 0.39 0.01
H21 0.21 2.39 0.79 0.00 -0.01 0.01 0.21 0.12 -0.18 0.00
H22 2.85 1.90 -1.45 0.02 0.00 0.00 -0.92 -0.68 0.14 0.01
H23 2.76 0.14 -1.33 0.04 0.00 0.00 -0.58 0.34 0.02 0.01
H24 1.50 1.07 -4.47 -0.01 0.01 0.03 -0.94 -0.10 -0.88 0.01

Sum of the work: 0.43 eV. Energy above the relaxed shape: 0.44 eV